Conformers (calculated, gas phase, atoms numbered as in the SMILES, hydrogens last, ±0.4 kJ/mol)

**C#C/C=C(\O)CS(C)(=O)=O**

conformer	shape	relative energy (kJ/mol)
1	C3-C4-O5-H13 -1°; C3-C4-C6-S7 -93°; C4-C6-S7-C8 -59°	0.00
2	C3-C4-O5-H13 3°; C3-C4-C6-S7 -76°; C4-C6-S7-C8 -172°	9.81
3	C3-C4-O5-H13 156°; C3-C4-C6-S7 -123°; C4-C6-S7-C8 -170°; hydrogen bond O5-H···O9 1.94 Å	13.57
4	C3-C4-O5-H13 163°; C3-C4-C6-S7 79°; C4-C6-S7-C8 47°	27.71

**C#C/C=C(\O)Cc1ccc(F)cc1**

conformer	shape	relative energy (kJ/mol)
1	C3-C4-O5-H16 0°; C3-C4-C6-C7 0°; C4-C6-C7-C8 -89°	0.00
2	C3-C4-O5-H16 1°; C3-C4-C6-C7 -112°; C4-C6-C7-C8 -89°	2.66
3	C3-C4-O5-H16 167°; C3-C4-C6-C7 -128°; C4-C6-C7-C8 60°	18.59

**C#C/C=C(/O)Cc1ccc(OC)cc1**

conformer	shape	relative energy (kJ/mol)
1	C3-C4-O5-H17 163°; C3-C4-C6-C7 -132°; C4-C6-C7-C8 -105°; C9-C10-O11-C12 0°	0.00
2	C3-C4-O5-H17 163°; C3-C4-C6-C7 -130°; C4-C6-C7-C8 -105°; C9-C10-O11-C12 -180°	0.59
3	C3-C4-O5-H17 -3°; C3-C4-C6-C7 103°; C4-C6-C7-C8 -84°; C9-C10-O11-C12 -179°	2.41
4	C3-C4-O5-H17 3°; C3-C4-C6-C7 -105°; C4-C6-C7-C8 -94°; C9-C10-O11-C12 -179°	2.49

**C#CC/C(O)=C/C#N**

conformer	shape	relative energy (kJ/mol)
1	C2-C3-C4-O5 180°; C3-C4-O5-H12 -180°	0.00
2	C2-C3-C4-O5 -66°; C3-C4-O5-H12 179°	7.52
3	C2-C3-C4-O5 -40°; C3-C4-O5-H12 18°	15.14
4	C2-C3-C4-O5 180°; C3-C4-O5-H12 0°	20.69

**C#CC/C(O)=C\C#N**

conformer	shape	relative energy (kJ/mol)
1	C2-C3-C4-O5 28°; C3-C4-O5-H12 -14°	0.00
2	C2-C3-C4-O5 -67°; C3-C4-O5-H12 178°	8.14

**C#CC/C(O)=C/C=C**

conformer	shape	relative energy (kJ/mol)
1	C2-C3-C4-O5 -46°; C3-C4-O5-H12 23°; C4-C6-C7-C8 -179°	0.00
2	C2-C3-C4-O5 -180°; C3-C4-O5-H12 -180°; C4-C6-C7-C8 180°	0.58
3	C2-C3-C4-O5 180°; C3-C4-O5-H12 174°; C4-C6-C7-C8 -41°	3.47
4	C2-C3-C4-O5 -66°; C3-C4-O5-H12 176°; C4-C6-C7-C8 178°	5.75
5	C2-C3-C4-O5 180°; C3-C4-O5-H12 2°; C4-C6-C7-C8 -179°	7.22